Calculated conformers (isolated molecules, atoms numbered as in the SMILES, hydrogens last, machine-learned potential, ±0.004 eV)

C#CC1CCN(F)CC1

| conformer | shape | energy above the lowest (eV) |
| --- | --- | --- |
| 1 | C2 on C3 equatorial; F7 on N6 axial | 0.000 |
| 2 | differs in other angles | 0.238 |
| 3 | differs in other angles | 0.266 |

19
C#CC1CCN(F)CC1 conformer 1, 0.000 eV
C -1.5587 -1.1849 2.8021
C -1.1816 -0.8749 1.6997
C -0.6944 -0.4801 0.3799
C -0.6663 1.0435 0.2265
C -0.1292 1.4307 -1.1441
N 1.1706 0.8557 -1.4823
F 2.0625 1.3906 -0.4808
C 1.2048 -0.5871 -1.2554
C 0.7076 -1.0351 0.1118
H -1.8929 -1.4587 3.7714
H -1.3778 -0.8907 -0.3719
H -1.6669 1.4561 0.3554
H -0.0327 1.4673 1.0057
H -0.0375 2.5097 -1.2447
H -0.7975 1.0791 -1.9342
H 2.2261 -0.9154 -1.4338
H 0.5790 -1.0028 -2.0491
H 0.6992 -2.1241 0.1564
H 1.3856 -0.6790 0.8873

19
C#CC1CCN(F)CC1 conformer 2, 0.238 eV
C -2.0610 -1.5921 -2.1960
C -1.5019 -0.9889 -1.3141
C -0.7991 -0.2653 -0.2573
C -0.1487 1.0234 -0.7974
C 1.0683 1.4427 0.0375
N 1.0063 1.0581 1.4411
F -0.2753 1.5734 1.8793
C 0.8988 -0.4003 1.5884
C 0.2749 -1.1345 0.4002
H -2.5628 -2.1216 -2.9669
H -1.5260 0.0095 0.5083
H 0.1731 0.8606 -1.8262
H -0.8873 1.8214 -0.8107
H 1.9784 0.9618 -0.3273
H 1.2244 2.5176 -0.0103
H 1.9162 -0.7501 1.7645
H 0.3348 -0.5643 2.5031
H 1.0351 -1.3700 -0.3479
H -0.1484 -2.0814 0.7317

19
C#CC1CCN(F)CC1 conformer 3, 0.266 eV
C 1.2880 -1.0466 2.7793
C 0.4847 -0.8337 1.9057
C -0.4620 -0.5560 0.8266
C -0.6791 0.9651 0.6449
C 0.2685 1.5051 -0.4117
N -0.1557 0.9973 -1.7220
F 1.0705 0.9640 -2.4804
C -0.5852 -0.4075 -1.6588
C 0.0261 -1.1746 -0.5013
H 1.9893 -1.2393 3.5525
H -1.4179 -1.0104 1.0928
H -0.5175 1.4847 1.5864
H -1.7079 1.1601 0.3394
H 1.2880 1.1740 -0.1983
H 0.2617 2.5914 -0.4523
H -0.3494 -0.8439 -2.6252
H -1.6728 -0.3841 -1.5695
H 1.1127 -1.1166 -0.5593
H -0.2419 -2.2289 -0.5486

C#CC1CCN(N(C)C)CC1

| conformer | shape | energy above the lowest (eV) |
| --- | --- | --- |
| 1 | C5-N6-N7-C8 -83°; C2 on C3 equatorial; N7 on N6 equatorial | 0.000 |
| 2 | C5-N6-N7-C8 152°; C2 on C3 axial; N7 on N6 equatorial | 0.003 |
| 3 | C5-N6-N7-C8 -158°; C2 on C3 equatorial; N7 on N6 equatorial | 0.169 |
| 4 | C5-N6-N7-C8 -49° | 0.296 |
| 5 | C5-N6-N7-C8 -48° | 0.322 |

C#CC1CCN(OC(C)=O)CC1

| conformer | shape | energy above the lowest (eV) |
| --- | --- | --- |
| 1 | C5-N6-O7-C8 -120°; N6-O7-C8-C9 -180°; C2 on C3 equatorial; O7 on N6 equatorial | 0.000 |
| 2 | C5-N6-O7-C8 -122°; N6-O7-C8-C9 0°; C2 on C3 equatorial; O7 on N6 equatorial | 0.028 |
| 3 | C5-N6-O7-C8 -124°; N6-O7-C8-C9 0°; C2 on C3 axial; O7 on N6 axial | 0.053 |
| 4 | C5-N6-O7-C8 63°; N6-O7-C8-C9 -180°; C2 on C3 equatorial; O7 on N6 equatorial | 0.087 |
| 5 | C5-N6-O7-C8 -63°; N6-O7-C8-C9 -180°; C2 on C3 axial; O7 on N6 equatorial | 0.103 |